Conformers (computed, gas phase, atoms numbered as in the SMILES, hydrogens last, from a machine-learned potential, ±0.4 kJ/mol)

**CC[C@@]12CC[C@@H]3CCCC[C@]31N2**

conformer: shape | ΔE (kJ/mol)
1: C1-C2-C3-C4 68°; C5 on C6 equatorial; N12 on C11 axial; C3 on C11 equatorial | 0.00
2: C1-C2-C3-C4 -66°; C5 on C6 equatorial; N12 on C11 axial; C3 on C11 equatorial | 1.11
3: C1-C2-C3-C4 67°; C5 on C6 equatorial; N12 on C11 axial; C3 on C11 equatorial | 2.42

**CC[C@@]12CC[C@H]3CCCC[C@]31N2**

1: C1-C2-C3-C4 65°; C5 on C6 equatorial; N12 on C11 equatorial; C3 on C11 axial | 0.00
2: C1-C2-C3-C4 -57°; C5 on C6 equatorial; N12 on C11 equatorial; C3 on C11 axial | 0.66
3: C1-C2-C3-C4 66° | 20.94
4: C1-C2-C3-C4 -57° | 22.45
5: C1-C2-C3-C4 66° | 24.74

**CC[C@@]12CCC[C@@H](N)C[C@@H]1SCNC2**

1: C1-C2-C3-C4 70°; C6-C7-N8-H27 63°; C2 on C3 axial; C4 on C3 equatorial; C9 on C10 axial | 0.00
2: C1-C2-C3-C4 51°; C6-C7-N8-H27 -172° | 0.46
3: C1-C2-C3-C4 -61°; C6-C7-N8-H27 -177°; C2 on C3 axial; C4 on C3 equatorial; C9 on C10 axial | 1.85
4: C1-C2-C3-C4 -59°; C6-C7-N8-H27 -63°; C2 on C3 axial; C4 on C3 equatorial; C9 on C10 axial | 2.65
5: C1-C2-C3-C4 -73°; C6-C7-N8-H27 -172° | 3.00

**CC[C@@]12CCC[C@@H](S(=O)(=O)NCN)[C@H]1NC[C@@H]2S(N)(=O)=O**

1: C1-C2-C3-C4 56°; C6-C7-S8-O9 161°; C7-S8-N11-C12 -92°; S8-N11-C12-N13 -81°; N11-C12-N13-H37 74°; C2 on C3 axial; C17 on C3 equatorial; S8 on C7 axial; N15 on C14 equatorial; hydrogen bond N15-H···O9 2.16 Å | 0.00
2: C1-C2-C3-C4 56°; C6-C7-S8-O9 22°; C7-S8-N11-C12 67°; S8-N11-C12-N13 163°; N11-C12-N13-H37 -72°; C2 on C3 axial; C17 on C3 equatorial; S8 on C7 axial; N15 on C14 equatorial; hydrogen bond N15-H···O10 2.13 Å | 12.52
3: C1-C2-C3-C4 50°; C6-C7-S8-O9 -56°; C7-S8-N11-C12 85°; S8-N11-C12-N13 -65°; N11-C12-N13-H37 108°; hydrogen bond N11-H···N15 2.15 Å; hydrogen bond N15-H···O10 2.24 Å | 20.82
4: C1-C2-C3-C4 53°; C6-C7-S8-O9 94°; C7-S8-N11-C12 176°; S8-N11-C12-N13 75°; N11-C12-N13-H37 64° | 21.80
5: C1-C2-C3-C4 50°; C6-C7-S8-O9 78°; C7-S8-N11-C12 166°; S8-N11-C12-N13 -160°; N11-C12-N13-H37 -64°; hydrogen bond N11-H···N15 2.18 Å; hydrogen bond N15-H···O9 2.23 Å | 29.49

**CC[C@@]12CCC[C@@H](S(=O)(=O)NCN)[C@H]1NC[C@H]2S(N)(=O)=O**

1: C1-C2-C3-C4 41°; C6-C7-S8-O9 28°; C7-S8-N11-C12 -100°; S8-N11-C12-N13 71°; N11-C12-N13-H37 -69°; C2 on C3 axial; C17 on C3 equatorial; S8 on C7 axial; N15 on C14 equatorial; hydrogen bond N15-H···O10 2.15 Å | 0.00
2: C1-C2-C3-C4 -172°; C6-C7-S8-O9 41°; C7-S8-N11-C12 -95°; S8-N11-C12-N13 -80°; N11-C12-N13-H37 75°; C2 on C3 axial; C17 on C3 equatorial; S8 on C7 axial; N15 on C14 equatorial | 1.14
3: C1-C2-C3-C4 41°; C6-C7-S8-O9 29°; C7-S8-N11-C12 -90°; S8-N11-C12-N13 178°; N11-C12-N13-H37 166°; C2 on C3 axial; C17 on C3 equatorial; S8 on C7 axial; N15 on C14 equatorial; hydrogen bond N15-H···O10 2.17 Å | 3.22
4: C1-C2-C3-C4 38°; C6-C7-S8-O9 152°; C7-S8-N11-C12 -107°; S8-N11-C12-N13 -71°; N11-C12-N13-H37 -61°; C2 on C3 axial; C17 on C3 equatorial; S8 on C7 axial; N15 on C14 equatorial; hydrogen bond N15-H···O9 2.18 Å | 11.29
5: C1-C2-C3-C4 27°; C6-C7-S8-O9 77°; C7-S8-N11-C12 70°; S8-N11-C12-N13 152°; N11-C12-N13-H37 -55°; hydrogen bond N11-H···N15 2.24 Å; hydrogen bond N15-H···O9 2.25 Å | 15.16

**CC[C@@]12CCC[C@@]1(C[C@@H]1NCSCC[C@H]3NCCCC[C@H]13)NCC2**

1: C1-C2-C3-C4 -174°; C6-C7-C8-C9 71°; C7-C8-C9-N10 -117° | 0.00
2: C1-C2-C3-C4 -34°; C6-C7-C8-C9 97°; C7-C8-C9-N10 -44°; hydrogen bond N10-H···N22 2.21 Å | 4.13
3: C1-C2-C3-C4 81°; C6-C7-C8-C9 46°; C7-C8-C9-N10 -179° | 5.36
4: C1-C2-C3-C4 -28°; C6-C7-C8-C9 51°; C7-C8-C9-N10 -176° | 10.22
5: C1-C2-C3-C4 -42°; C6-C7-C8-C9 47°; C7-C8-C9-N10 179° | 10.73